Computed enthalpies of isomers (isolated molecules, 298.15 K)

**C8H13FN2O2S (±1 kJ/mol)**

| isomer | relative enthalpy (kJ/mol) |
| --- | --- |
| O=C(CNO)[C@@H]1C[C@H]2S[C@@H](F)C[C@@H]2N1 | 36.6 |
| O=C(CNO)[C@@H]1C[C@@H]2S[C@@H](F)C[C@H]2N1 | 33.3 |
| O=C(CNO)[C@@H]1C[C@@H]2S[C@H](F)C[C@H]2N1 | 31.8 |
| O=C(CNO)[C@@H]1C[C@@H]2S[C@H](F)C[C@@H]2N1 | 0.0 |

**C16H28N2O4S2 (±1.4 kJ/mol)**

| isomer | relative enthalpy (kJ/mol) |
| --- | --- |
| CC(=O)N[C@@H]1CC[C@@H]2CCCO[C@]21S(=O)(=O)N[C@@H]1CCCC[C@H]1S | 50.0 |
| CC(=O)N[C@@H]1CC[C@@H]2CCCO[C@]21S(=O)(=O)N[C@@H]1CCCC[C@@H]1S | 34.0 |
| CC(=O)N[C@@H]1CC[C@@H]2CCCO[C@@]21S(=O)(=O)N[C@@H]1CCCC[C@@H]1S | 9.9 |
| CC(=O)N[C@@H]1CC[C@@H]2CCCO[C@@]21S(=O)(=O)N[C@@H]1CCCC[C@H]1S | 0.0 |

**C12H20N2S (±3 kJ/mol)**

| isomer | relative enthalpy (kJ/mol) |
| --- | --- |
| C1CC(/N=N/[C@@H]2CC[C@@H]3CC[C@@H]32)CCS1 | 175.6 |
| C(=N\C1CC1)/N1CS[C@@H]2CCCC[C@H]2C1 | 101.2 |
| c1nnc(CCCC2CCCCCC2)s1 | 67.5 |
| N[C@H]1CC[C@H](CCCc2cnsc2)CC1 | 0.0 |

**C8H10O3S (±0.9 kJ/mol)**

| isomer | relative enthalpy (kJ/mol) |
| --- | --- |
| C#CCCC(=O)/C=C(/O)[S@@](C)=O | 0.9 |
| C#CCCC(=O)/C=C(\O)[S@@](C)=O | 0.0 |